Reaction enthalpies from bond strengths, calculated (isolated molecules, 298.15 K, bond dissociation enthalpies in kJ/mol, ±2 kJ/mol):

NCC(=O)C=CCF + BrBr -> NBr + O=C(C=CCF)CBr; broken N-C in NCC(=O)C=CCF 335.5, Br-Br in BrBr 192.5; formed N-Br in NBr 217.8, C-Br in O=C(C=CCF)CBr 259.4; ΔH 528.0 - 477.2 = 50.8 kJ/mol

O=C(C=CCO)CCl + CCl -> CC(O)C=CC(=O)CCl + Cl; broken C-H in O=C(C=CCO)CCl 281.3, C-Cl in CCl 349.7; formed C-C in CC(O)C=CC(=O)CCl 247.8, H-Cl in Cl 431.1; ΔH 631.0 - 678.9 = -47.9 kJ/mol

O=C(C=CCO)CS + [H][H] -> O=CC=CCO + CS; broken C-C in O=C(C=CCO)CS 321.4, H-H in [H][H] 435.4; formed C-H in O=CC=CCO 378.1, C-H in CS 396.7; ΔH 756.8 - 774.8 = -18.0 kJ/mol